## Electron affinities of radicals (calculated, gas phase, 298.15 K, from a machine-learned potential, ±0.02 eV)

radical	anion	electron affinity (eV)
[C]#CCC#CC[N+](=O)[O-]	[C-]#CCC#CC[N+](=O)[O-]	3.339
COc1ccc([CH]C(=O)OCOC(F)(F)F)cc1	COc1ccc([CH-]C(=O)OCOC(F)(F)F)cc1	2.304